Calculated isomers (isolated molecules, 298.15 K, ±0.9 kJ/mol):

C5H6ClF2NO:

isomer: enthalpy above the lowest of these (kJ/mol)
O=C1N[C@H](C(F)F)[C@@H]1CCl: 4.6
O=C1N[C@H](C(F)F)[C@H]1CCl: 0.0

C5H8N2O2:

C/C(=C\C(N)=O)C(N)=O: 1.5
C/C(=C/C(N)=O)C(N)=O: 0.0

C9H13NO3S:

CO/C(C[S@](C)=O)=N\Cc1ccco1: 15.0
CO/C(C[S@](C)=O)=N/Cc1ccco1: 0.0

C3H7NO2:

COC/C=N\O: 280.8
OCC/C=N/O: 228.4
C[C@H](N)C(=O)O: 0.0